Relaxed molecules: computed positions (Å); atoms in the order of the SMILES, hydrogens last

**COC/C=C/C=C/S**

C1: at (-0.110, -2.485, -2.301)
O2: at (-0.110, -1.538, -1.260)
C3: at (0.392, -0.299, -1.692)
C4: at (0.380, 0.690, -0.577)
C5: at (-0.053, 0.431, 0.662)
C6: at (-0.056, 1.416, 1.725)
C7: at (-0.492, 1.143, 2.964)
S8: at (-0.551, 2.235, 4.328)
H9: at (-0.504, -3.413, -1.897)
H10: at (-0.741, -2.158, -3.133)
H11: at (0.903, -2.657, -2.677)
H12: at (1.417, -0.422, -2.071)
H13: at (-0.209, 0.079, -2.531)
H14: at (0.752, 1.679, -0.825)
H15: at (-0.421, -0.562, 0.891)
H16: at (0.312, 2.409, 1.490)
H17: at (-0.861, 0.155, 3.209)
H18: at (-0.050, 3.302, 3.696)

**C#CC/C=C\C=C\C(F)(F)F**

C1: at (1.914, 3.068, 1.907)
C2: at (1.042, 2.675, 1.175)
C3: at (-0.025, 2.173, 0.307)
C4: at (-0.881, 1.164, 1.020)
C5: at (-1.019, -0.132, 0.701)
C6: at (-0.347, -0.813, -0.391)
C7: at (-0.530, -2.111, -0.649)
C8: at (0.167, -2.819, -1.757)
F9: at (0.979, -2.020, -2.456)
F10: at (-0.707, -3.352, -2.622)
F11: at (0.911, -3.833, -1.292)
H12: at (2.687, 3.415, 2.546)
H13: at (0.413, 1.759, -0.598)
H14: at (-0.649, 3.013, -0.003)
H15: at (-1.419, 1.540, 1.881)
H16: at (-1.677, -0.739, 1.311)
H17: at (0.337, -0.256, -1.015)
H18: at (-1.196, -2.730, -0.064)

**C=C/C=C/C=C\C=C\c1cccs1**

C1: at (-0.325, 4.934, -3.016)
C2: at (-0.303, 3.716, -2.456)
C3: at (0.068, 3.475, -1.079)
C4: at (0.096, 2.250, -0.513)
C5: at (0.470, 2.031, 0.861)
C6: at (0.522, 0.837, 1.498)
C7: at (0.211, -0.449, 0.924)
C8: at (0.294, -1.594, 1.630)
C9: at (0.006, -2.922, 1.136)
C10: at (0.091, -4.095, 1.851)
C11: at (-0.254, -5.241, 1.090)
C12: at (-0.600, -4.926, -0.193)
S13: at (-0.506, -3.238, -0.482)
H14: at (-0.609, 5.075, -4.048)
H15: at (-0.058, 5.813, -2.445)
H16: at (-0.575, 2.850, -3.049)
H17: at (0.337, 4.339, -0.481)
H18: at (-0.174, 1.396, -1.124)
H19: at (0.734, 2.917, 1.428)
H20: at (0.823, 0.830, 2.539)
H21: at (-0.098, -0.492, -0.115)
H22: at (0.604, -1.550, 2.669)
H23: at (0.394, -4.120, 2.887)
H24: at (-0.248, -6.248, 1.473)
H25: at (-0.902, -5.591, -0.984)